## Vibrations of O=C(/C=C/[C@H](O)F)Oc1ccccc1, C10H9FO3 (computed, isolated molecules, harmonic)

Frequencies (harmonic, cm-1): 23, 31, 53, 71, 130, 138, 164, 242, 284, 296, 350, 405, 417, 464, 506, 530, 591, 622, 626, 699, 727, 749, 802, 837, 841, 886, 922, 980, 981, 986, 1003, 1013, 1022, 1036, 1045, 1096, 1168, 1172, 1186, 1204, 1236, 1240, 1309, 1322, 1339, 1349, 1381, 1482, 1491, 1530, 1644, 1649, 1726, 1801, 3044, 3188, 3196, 3196, 3207, 3214, 3219, 3228, 3848
Zero-point energy: 455 kJ/mol
Entropy at 298.15 K (vibrations below 60 cm^-1 counted as 60): 475.0 J/(mol K)
Rotational constants (GHz): 2.582, 0.240, 0.230